**Calculated bond lengths and angles (isolated molecules, atoms numbered as in the SMILES, hydrogens last)**

C[Si](C)(C)[C@@H](Cc1cccs1)C(=O)O

bond     length (Å)
C1-Si2   1.865
Si2-C3   1.865
Si2-C4   1.867
Si2-C5   1.919
C5-C6    1.540
C6-C7    1.496
C7:C8    1.367
C8:C9    1.423
C9:C10   1.364
C10:S11  1.713
C5-C12   1.492
C12=O13  1.207
C12-O14  1.353
S11:C7   1.723
C1-H15   1.091
C1-H16   1.091
C1-H17   1.090
C3-H18   1.092
C3-H19   1.091
C3-H20   1.090
C4-H21   1.090
C4-H22   1.091
C4-H23   1.091
C5-H24   1.092
C6-H25   1.092
C6-H26   1.089
C8-H27   1.080
C9-H28   1.079
C10-H29  1.076
O14-H30  0.966

angle       value (degrees)
C1-Si2-C3   111.6
C1-Si2-C4   109.7
C1-Si2-C5   107.9
C3-Si2-C4   109.2
C3-Si2-C5   110.2
C4-Si2-C5   108.1
Si2-C5-C6   113.4
Si2-C5-C12  108.1
C6-C5-C12   109.5
C5-C6-C7    113.4
C6-C7-C8    128.3
C6-C7-S11   121.2
C8-C7-S11   110.5
C7-C8-C9    113.3

C[Si](C)(C)CC(C(=O)O)C(=O)O

bond     length (Å)
C1-Si2   1.867
Si2-C3   1.868
Si2-C4   1.867
Si2-C5   1.888
C5-C6    1.529
C6-C7    1.518
C7=O8    1.199
C7-O9    1.348
C6-C10   1.512
C10=O11  1.201
C10-O12  1.347
C1-H13   1.091
C1-H14   1.091
C1-H15   1.092
C3-H16   1.091
C3-H17   1.090
C3-H18   1.092
C4-H19   1.091
C4-H20   1.091
C4-H21   1.091
C5-H22   1.093
C5-H23   1.092
C6-H24   1.091
O9-H25   0.965
O12-H26  0.966

angle       value (degrees)
C1-Si2-C3   110.0
C1-Si2-C4   110.5
C1-Si2-C5   109.0
C3-Si2-C4   109.3
C3-Si2-C5   111.2
C4-Si2-C5   106.9
Si2-C5-C6   116.5
C5-C6-C7    111.9
C5-C6-C10   111.5
C7-C6-C10   110.2
C6-C7-O8    125.9
C6-C7-O9    110.8
O8-C7-O9    123.3
C6-C10-O11  125.4

Cc1ccc([C@@H](CC=O)C(=O)O)cc1

bond     length (Å)
C1-C2    1.503
C2:C3    1.395
C3:C4    1.389
C4:C5    1.395
C5-C6    1.515
C6-C7    1.521
C7-C8    1.503
C8=O9    1.207
C6-C10   1.513
C10=O11  1.204
C10-O12  1.342
C5:C13   1.391
C13:C14  1.391
C14:C2   1.393
C1-H15   1.089
C1-H16   1.091
C1-H17   1.088
C3-H18   1.082
C4-H19   1.083
C6-H20   1.089
C7-H21   1.092
C7-H22   1.093
C8-H23   1.104
O12-H24  0.965
C13-H25  1.082
C14-H26  1.082

angle       value (degrees)
C1-C2-C3    120.9
C1-C2-C14   121.0
C3-C2-C14   118.1
C2-C3-C4    121.1
C3-C4-C5    120.5
C4-C5-C6    120.9
C4-C5-C13   118.6
C6-C5-C13   120.5
C5-C6-C7    111.9
C5-C6-C10   109.1
C7-C6-C10   109.7
C6-C7-C8    112.6
C7-C8-O9    123.7
C6-C10-O11  124.9

Cc1ccc([C@@H](CCC#N)C(=O)O)cc1

bond     length (Å)
C1-C2    1.502
C2:C3    1.396
C3:C4    1.389
C4:C5    1.395
C5-C6    1.516
C6-C7    1.529
C7-C8    1.530
C8-C9    1.464
C9#N10   1.156
C6-C11   1.510
C11=O12  1.204
C11-O13  1.345
C5:C14   1.392
C14:C15  1.391
C15:C2   1.393
C1-H16   1.091
C1-H17   1.089
C1-H18   1.088
C3-H19   1.082
C4-H20   1.083
C6-H21   1.091
C7-H22   1.090
C7-H23   1.089
C8-H24   1.090
C8-H25   1.089
O13-H26  0.966
C14-H27  1.082
C15-H28  1.082

angle      value (degrees)
C1-C2-C3   120.8
C1-C2-C15  121.0
C3-C2-C15  118.1
C2-C3-C4   121.1
C3-C4-C5   120.4
C4-C5-C6   120.7
C4-C5-C14  118.8
C6-C5-C14  120.5
C5-C6-C7   112.1
C5-C6-C11  109.1
C7-C6-C11  109.9
C6-C7-C8   112.4
C7-C8-C9   111.8
C8-C9-N10  177.6

Cc1ccc([C@@H](CCF)C(=O)O)cc1

bond     length (Å)
C1-C2    1.502
C2:C3    1.393
C3:C4    1.390
C4:C5    1.392
C5-C6    1.515
C6-C7    1.527
C7-C8    1.509
C8-F9    1.394
C6-C10   1.512
C10=O11  1.205
C10-O12  1.345
C5:C13   1.394
C13:C14  1.389
C14:C2   1.395
C1-H15   1.089
C1-H16   1.091
C1-H17   1.088
C3-H18   1.082
C4-H19   1.082
C6-H20   1.090
C7-H21   1.091
C7-H22   1.090
C8-H23   1.089
C8-H24   1.089
O12-H25  0.966
C13-H26  1.083
C14-H27  1.082

angle       value (degrees)
C1-C2-C3    120.9
C1-C2-C14   121.0
C3-C2-C14   118.1
C2-C3-C4    121.0
C3-C4-C5    120.6
C4-C5-C6    120.7
C4-C5-C13   118.7
C6-C5-C13   120.7
C5-C6-C7    111.6
C5-C6-C10   108.5
C7-C6-C10   110.9
C6-C7-C8    113.1
C7-C8-F9    109.5
C6-C10-O11  125.5

Cc1ccc([C@@H](Cc2ccncc2)C(=O)O)cc1

bond     length (Å)
C1-C2    1.502
C2:C3    1.397
C3:C4    1.388
C4:C5    1.396
C5-C6    1.514
C6-C7    1.537
C7-C8    1.501
C8:C9    1.391
C9:C10   1.390
C10:N11  1.335
N11:C12  1.336
C12:C13  1.389
C6-C14   1.510
C14=O15  1.204
C14-O16  1.347
C5:C17   1.390
C17:C18  1.392
C18:C2   1.392
C13:C8   1.393
C1-H19   1.090
C1-H20   1.089
C1-H21   1.088
C3-H22   1.083
C4-H23   1.083
C6-H24   1.091
C7-H25   1.091
C7-H26   1.089
C9-H27   1.082
C10-H28  1.083
C12-H29  1.083
C13-H30  1.083
O16-H31  0.966
C17-H32  1.082
C18-H33  1.082

angle      value (degrees)
C1-C2-C3   120.6
C1-C2-C18  121.3
C3-C2-C18  118.1
C2-C3-C4   121.1
C3-C4-C5   120.4
C4-C5-C6   120.7
C4-C5-C17  118.8
C6-C5-C17  120.5
C5-C6-C7   111.8
C5-C6-C14  109.4
C7-C6-C14  110.1
C6-C7-C8   110.9
C7-C8-C9   121.8
C7-C8-C13  121.0